Electron affinities of radicals, computed (gas phase, 298.15 K, ±0.5 kcal/mol)

radical,anion,electron affinity (kcal/mol)
C=Cc1ccc([S])s1,C=Cc1ccc([S-])s1,55.2